Conformers (computed, isolated molecules, atoms numbered as in the SMILES, hydrogens last, machine-learned potential, ±0.4 kJ/mol)

**O=S(=O)(CS)C1CCNCC1**

conformer,shape,energy above the lowest (kJ/mol)
1,O1-S2-C4-S5 -175°; S2-C4-S5-H14 -56°; O1-S2-C6-C7 56°; S2 on C6 equatorial,0.0
2,O1-S2-C4-S5 58°; S2-C4-S5-H14 88°; O1-S2-C6-C7 64°; S2 on C6 equatorial,8.8
3,O1-S2-C4-S5 -71°; S2-C4-S5-H14 -58°; O1-S2-C6-C7 179°; S2 on C6 equatorial,8.8
4,O1-S2-C4-S5 -35°; S2-C4-S5-H14 46°; O1-S2-C6-C7 53°; S2 on C6 equatorial,9.4
5,O1-S2-C4-S5 59°; S2-C4-S5-H14 -57°; O1-S2-C6-C7 177°; S2 on C6 equatorial,10.6

**O=S(=O)(CS[C@@H]1C[C@@H]2[C@@H](CCO)CN[C@@H]2CN1)c1cccnc1**

conformer,shape,energy above the lowest (kJ/mol)
1,O1-S2-C4-S5 -173°; S2-C4-S5-C6 94°; C4-S5-C6-C7 179°; C8-C9-C10-C11 -70°; C9-C10-C11-O12 -61°; S5 on C6 equatorial; C9 on C8 equatorial; N14 on C15 axial,0.0
2,O1-S2-C4-S5 50°; S2-C4-S5-C6 -99°; C4-S5-C6-C7 152°; C8-C9-C10-C11 125°; C9-C10-C11-O12 -73°; S5 on C6 equatorial; C9 on C8 equatorial; N14 on C15 axial; hydrogen bond O12-H···N14 1.93 Å; hydrogen bond N17-H···O1 2.15 Å,7.9
3,O1-S2-C4-S5 71°; S2-C4-S5-C6 -81°; C4-S5-C6-C7 111°; C8-C9-C10-C11 -72°; C9-C10-C11-O12 -63°; S5 on C6 equatorial; C9 on C8 equatorial; N14 on C15 axial; hydrogen bond N17-H···O1 2.08 Å,11.8
4,O1-S2-C4-S5 68°; S2-C4-S5-C6 79°; C4-S5-C6-C7 171°; C8-C9-C10-C11 -67°; C9-C10-C11-O12 -176°,12.7
5,O1-S2-C4-S5 71°; S2-C4-S5-C6 -82°; C4-S5-C6-C7 112°; C8-C9-C10-C11 -175°; C9-C10-C11-O12 62°; S5 on C6 equatorial; C9 on C8 equatorial; N14 on C15 axial; hydrogen bond N17-H···O1 2.07 Å,12.7

**O=S(=O)(CS[C@@H]1C[C@@H]2[C@H](CCO)CN[C@@H]2CN1)c1cccnc1**

conformer,shape,energy above the lowest (kJ/mol)
1,O1-S2-C4-S5 -160°; S2-C4-S5-C6 -97°; C4-S5-C6-C7 78°; C8-C9-C10-C11 177°; C9-C10-C11-O12 -178°; S5 on C6 equatorial; C9 on C8 equatorial; N14 on C15 axial,0.0
2,O1-S2-C4-S5 52°; S2-C4-S5-C6 -100°; C4-S5-C6-C7 154°; C8-C9-C10-C11 65°; C9-C10-C11-O12 179°; S5 on C6 equatorial; C9 on C8 equatorial; N14 on C15 axial; hydrogen bond N17-H···O1 2.15 Å,3.9
3,O1-S2-C4-S5 -176°; S2-C4-S5-C6 -82°; C4-S5-C6-C7 -87°; C8-C9-C10-C11 177°; C9-C10-C11-O12 -178°; S5 on C6 equatorial; C9 on C8 equatorial; N14 on C15 axial,4.0
4,O1-S2-C4-S5 99°; S2-C4-S5-C6 106°; C4-S5-C6-C7 -64°; C8-C9-C10-C11 64°; C9-C10-C11-O12 175°; S5 on C6 equatorial; C9 on C8 equatorial; N14 on C15 axial; hydrogen bond O12-H···N22 2.03 Å,6.2
5,O1-S2-C4-S5 168°; S2-C4-S5-C6 72°; C4-S5-C6-C7 -107°; C8-C9-C10-C11 61°; C9-C10-C11-O12 -170°; S5 on C6 equatorial; C9 on C8 equatorial; N14 on C15 axial,6.7

**O=S(=O)(CS[C@@H]1C[C@@H]2[C@H](CCO)CN[C@H]2CN1)c1cccnc1**

conformer,shape,energy above the lowest (kJ/mol)
1,O1-S2-C4-S5 -164°; S2-C4-S5-C6 -107°; C4-S5-C6-C7 70°; C8-C9-C10-C11 -66°; C9-C10-C11-O12 75°; S5 on C6 equatorial; C9 on C8 equatorial; N14 on C15 equatorial; hydrogen bond O12-H···O3 2.08 Å,0.0
2,O1-S2-C4-S5 71°; S2-C4-S5-C6 87°; C4-S5-C6-C7 -175°; C8-C9-C10-C11 178°; C9-C10-C11-O12 -60°; S5 on C6 equatorial; C9 on C8 equatorial; N14 on C15 equatorial,2.8
3,O1-S2-C4-S5 -56°; S2-C4-S5-C6 68°; C4-S5-C6-C7 161°; C8-C9-C10-C11 178°; C9-C10-C11-O12 -63°; S5 on C6 equatorial; C9 on C8 equatorial; N14 on C15 equatorial,6.3
4,O1-S2-C4-S5 -66°; S2-C4-S5-C6 -82°; C4-S5-C6-C7 -138°; C8-C9-C10-C11 178°; C9-C10-C11-O12 -61°; S5 on C6 equatorial; C9 on C8 equatorial; N14 on C15 equatorial; hydrogen bond N17-H···O3 2.17 Å,10.5
5,O1-S2-C4-S5 171°; S2-C4-S5-C6 66°; C4-S5-C6-C7 163°; C8-C9-C10-C11 83°; C9-C10-C11-O12 178°; S5 on C6 equatorial; C9 on C8 equatorial; N14 on C15 equatorial,10.8

**O=S(=O)(CS[C@@H]1CC[C@@H]2CCCC[C@@H]21)[C@]12NCCC[C@H]1CCCS2**

conformer,shape,energy above the lowest (kJ/mol)
1,O1-S2-C4-S5 55°; S2-C4-S5-C6 -84°; C4-S5-C6-C7 -67°; O1-S2-C15-N16 55°; hydrogen bond N16-H···O1 2.29 Å,0.0
2,O1-S2-C4-S5 -52°; S2-C4-S5-C6 69°; C4-S5-C6-C7 179°; O1-S2-C15-N16 51°,13.0
3,O1-S2-C4-S5 66°; S2-C4-S5-C6 -104°; C4-S5-C6-C7 63°; O1-S2-C15-N16 58°,14.3
4,O1-S2-C4-S5 -66°; S2-C4-S5-C6 94°; C4-S5-C6-C7 -90°; O1-S2-C15-N16 -174°,14.4
5,O1-S2-C4-S5 84°; S2-C4-S5-C6 -66°; C4-S5-C6-C7 -64°; O1-S2-C15-N16 63°,17.2

**O=S(=O)(CS[C@@H]1CC[C@@H]2CCCC[C@H]21)[C@@]12NCCC[C@H]1CCCS2**

conformer,shape,energy above the lowest (kJ/mol)
1,O1-S2-C4-S5 68°; S2-C4-S5-C6 87°; C4-S5-C6-C7 -159°; O1-S2-C15-N16 -94°; C8 on C9 equatorial; C6 on C14 equatorial; S2 on C15 axial; S24 on C15 equatorial; C21 on C20 equatorial; S2 on C15 axial; N16 on C15 equatorial; C19 on C20 equatorial,0.0
2,O1-S2-C4-S5 75°; S2-C4-S5-C6 102°; C4-S5-C6-C7 -79°; O1-S2-C15-N16 173°,8.1
3,O1-S2-C4-S5 -75°; S2-C4-S5-C6 -78°; C4-S5-C6-C7 -50°; O1-S2-C15-N16 -63°,13.7
4,O1-S2-C4-S5 -170°; S2-C4-S5-C6 -72°; C4-S5-C6-C7 89°; O1-S2-C15-N16 -175°,23.8
5,O1-S2-C4-S5 -64°; S2-C4-S5-C6 -76°; C4-S5-C6-C7 -51°; O1-S2-C15-N16 35°,24.9